**Reaction energies (calculated, gas phase, 298.15 K, from a machine-learned potential, ±0.6 kcal/mol)**

reaction: ΔH (kcal/mol); Gibbs energy of reaction (kcal/mol)
- O=CC1CN(Cl)CCO1 + CO (methanol) → COC(O)C1CN(Cl)CCO1: -13.5; -0.5
- C=CC1CC1CO + [H][H] (hydrogen) → CCC1CC1CO: -29.9; -21.4
- C=CC1(C)SC1C#N + [H][H] (hydrogen) → CCC1(C)SC1C#N: -31.6; -22.9
- CON1CC(C=O)CC1=O + OO (hydrogen peroxide) → CON1CC(C(=O)O)CC1=O + O (water): -88.4; -86.9